## Computed bonds broken and formed (isolated molecules, 298.15 K, bond dissociation enthalpies in kJ/mol, machine-learned potential, ±1.9 kJ/mol)

CC(C)(CN)CF + S -> NCS + CC(C)CF; broken C-C in CC(C)(CN)CF 337.1, S-H in S 380.5; formed C-S in NCS 288.9, C-H in CC(C)CF 406.0; ΔH 717.6 - 694.9 = 22.7 kJ/mol